Conformers of CC(=O)O/N=C/C(C)(C)C (calculated, isolated molecules, atoms numbered as in the SMILES, hydrogens last, machine-learned potential, ±0.1 kcal/mol)

conformer: shape | relative energy (kcal/mol)
1: C1-C2-O4-N5 0°; C2-O4-N5-C6 180°; N5-C6-C7-C8 121° | 0.00
2: C1-C2-O4-N5 180°; C2-O4-N5-C6 -180°; N5-C6-C7-C8 121° | 0.17
3: C1-C2-O4-N5 -175°; C2-O4-N5-C6 -172°; N5-C6-C7-C8 0° | 0.21